Conformers of O=C(/C=C(/O)CF)CCl (computed, gas phase, atoms numbered as in the SMILES, hydrogens last, from a machine-learned potential, ±0.1 kcal/mol)

conformer: shape, relative energy (kcal/mol)
1: O1-C2-C3-C4 2°; C3-C4-O5-H11 -179°; C3-C4-C6-F7 178°; O1-C2-C8-Cl9 -143°, 0.00
2: O1-C2-C3-C4 0°; C3-C4-O5-H11 180°; C3-C4-C6-F7 -180°; O1-C2-C8-Cl9 177°, 0.11
3: O1-C2-C3-C4 -1°; C3-C4-O5-H11 0°; C3-C4-C6-F7 -178°; O1-C2-C8-Cl9 160°, 4.30